Computed enthalpies of homolysis (isolated molecules, 298.15 K, ±0.019 eV):

O=C1OCC1C1CO1:

bond	radicals formed	enthalpy of homolysis (eV)
C-C	O=C1[CH]CO1 + [CH]1CO1	4.155
C-H	O=C1OC[C]1C1CO1 + hydrogen atom, [H]	4.184
C-H	O=C1O[CH]C1C1CO1 + hydrogen atom, [H]	4.434
C-H	O=C1OCC1[C]1CO1 + hydrogen atom, [H]	4.442
C-H	O=C1OCC1C1[CH]O1 + hydrogen atom, [H]	4.541

O=C1OCC1CCl:

bond	radicals formed	enthalpy of homolysis (eV)
C-Cl	[CH2]C1COC1=O + chlorine atom, [Cl]	3.615
C-C	O=C1[CH]CO1 + [CH2]Cl	3.799
C-H	O=C1OCC1[CH]Cl + hydrogen atom, [H]	4.212
C-H	O=C1OC[C]1CCl + hydrogen atom, [H]	4.240
C-H	O=C1O[CH]C1CCl + hydrogen atom, [H]	4.439

O=C1OCC1CF:

bond	radicals formed	enthalpy of homolysis (eV)
C-C	O=C1[CH]CO1 + [CH2]F	3.934
C-H	O=C1OCC1[CH]F + hydrogen atom, [H]	4.294
C-H	O=C1OC[C]1CF + hydrogen atom, [H]	4.296
C-H	O=C1O[CH]C1CF + hydrogen atom, [H]	4.437
C-F	[CH2]C1COC1=O + fluorine atom, [F]	4.826

O=C1OCC1Cc1ccccc1:

bond	radicals formed	enthalpy of homolysis (eV)
C-C	O=C1[CH]CO1 + benzyl radical, [CH2]c1ccccc1	3.399
C-H	O=C1OCC1[CH]c1ccccc1 + hydrogen atom, [H]	3.849
C-H	O=C1OC[C]1Cc1ccccc1 + hydrogen atom, [H]	4.199
C-H	O=C1O[CH]C1Cc1ccccc1 + hydrogen atom, [H]	4.414
C-C	[CH2]C1COC1=O + phenyl radical, [c]1ccccc1	4.474
C-H	O=C1OCC1Cc1[c]cccc1 + hydrogen atom, [H]	4.870
C-H	O=C1OCC1Cc1c[c]ccc1 + hydrogen atom, [H]	4.886
C-H	O=C1OCC1Cc1cc[c]cc1 + hydrogen atom, [H]	4.900

O=C1OCC1F:

bond	radicals formed	enthalpy of homolysis (eV)
C-H	O=C1OC[C]1F + hydrogen atom, [H]	4.243
C-H	O=C1O[CH]C1F + hydrogen atom, [H]	4.402
C-F	O=C1[CH]CO1 + fluorine atom, [F]	4.645

O=C1OCC1O:

bond	radicals formed	enthalpy of homolysis (eV)
C-H	O=C1OC[C]1O + hydrogen atom, [H]	3.914
C-O	O=C1[CH]CO1 + hydroxyl radical, [OH]	4.000
C-H	O=C1O[CH]C1O + hydrogen atom, [H]	4.432
O-H	[O]C1COC1=O + hydrogen atom, [H]	4.516

O=C1OCC1Oc1ccccc1:

bond	radicals formed	enthalpy of homolysis (eV)
C-O	O=C1[CH]CO1 + phenoxy radical, [O]c1ccccc1	2.772
C-H	O=C1OC[C]1Oc1ccccc1 + hydrogen atom, [H]	4.013
C-O	[O]C1COC1=O + phenyl radical, [c]1ccccc1	4.317
C-H	O=C1O[CH]C1Oc1ccccc1 + hydrogen atom, [H]	4.435
C-H	O=C1OCC1Oc1c[c]ccc1 + hydrogen atom, [H]	4.893
C-H	O=C1OCC1Oc1[c]cccc1 + hydrogen atom, [H]	4.907
C-H	O=C1OCC1Oc1cc[c]cc1 + hydrogen atom, [H]	4.931

O=C1OCC1S:

bond	radicals formed	enthalpy of homolysis (eV)
C-S	O=C1[CH]CO1 + sulfanyl radical, [SH]	3.140
S-H	O=C1OCC1[S] + hydrogen atom, [H]	3.787
C-H	O=C1OC[C]1S + hydrogen atom, [H]	3.873
C-H	O=C1O[CH]C1S + hydrogen atom, [H]	4.387